## Conformers (calculated, gas phase, atoms numbered as in the SMILES, hydrogens last, ±0.1 kcal/mol)

### CC[C@H]1NCC[C@H]2CC[C@@](S)([C@H](C)c3ccccc3)C[C@H]2O1

| conformer | shape | relative energy (kcal/mol) |
| --- | --- | --- |
| 1 | C1-C2-C3-N4 176°; C9-C10-S11-H39 65°; C9-C10-C12-C13 63°; C10-C12-C14-C15 -101°; C6 on C7 axial; S11 on C10 axial; C12 on C10 equatorial; O22 on C21 equatorial | 0.00 |
| 2 | C1-C2-C3-N4 65°; C9-C10-S11-H39 59°; C9-C10-C12-C13 175°; C10-C12-C14-C15 82°; C6 on C7 axial; S11 on C10 axial; C12 on C10 equatorial; O22 on C21 equatorial | 0.07 |
| 3 | C1-C2-C3-N4 176°; C9-C10-S11-H39 -71°; C9-C10-C12-C13 173°; C10-C12-C14-C15 81°; C6 on C7 axial; S11 on C10 axial; C12 on C10 equatorial; O22 on C21 equatorial | 0.45 |
| 4 | C1-C2-C3-N4 -61°; C9-C10-S11-H39 -165°; C9-C10-C12-C13 179°; C10-C12-C14-C15 -99°; C6 on C7 axial; S11 on C10 axial; C12 on C10 equatorial; O22 on C21 equatorial | 0.66 |
| 5 | C1-C2-C3-N4 62°; C9-C10-S11-H39 -171°; C9-C10-C12-C13 -57°; C10-C12-C14-C15 -94° | 1.74 |

### CC[C@H]1NCC[C@H]2CC[C@@](S)([C@H](C)c3ccccc3)C[C@@H]2O1

| conformer | shape | relative energy (kcal/mol) |
| --- | --- | --- |
| 1 | C1-C2-C3-N4 176°; C9-C10-S11-H39 -172°; C9-C10-C12-C13 -51°; C10-C12-C14-C15 90°; C6 on C7 equatorial; S11 on C10 equatorial; C12 on C10 axial; O22 on C21 equatorial | 0.00 |
| 2 | C1-C2-C3-N4 64°; C9-C10-S11-H39 -42°; C9-C10-C12-C13 -49°; C10-C12-C14-C15 -92°; C6 on C7 equatorial; S11 on C10 equatorial; C12 on C10 axial; O22 on C21 equatorial | 2.00 |
| 3 | C1-C2-C3-N4 -61°; C9-C10-S11-H39 52°; C9-C10-C12-C13 -70°; C10-C12-C14-C15 -109°; C6 on C7 equatorial; S11 on C10 equatorial; C12 on C10 axial; O22 on C21 equatorial | 2.19 |
| 4 | C1-C2-C3-N4 -60°; C9-C10-S11-H39 -66°; C9-C10-C12-C13 169°; C10-C12-C14-C15 -88°; C6 on C7 equatorial; S11 on C10 equatorial; C12 on C10 axial; O22 on C21 equatorial | 5.06 |
| 5 | C1-C2-C3-N4 71°; C9-C10-S11-H39 57°; C9-C10-C12-C13 -62°; C10-C12-C14-C15 -100° | 7.26 |

### CC[C@H]1NCC[C@@H]2CC[C@](S)([C@H](C)c3ccccc3)C[C@@H]2O1

| conformer | shape | relative energy (kcal/mol) |
| --- | --- | --- |
| 1 | C1-C2-C3-N4 177°; C9-C10-S11-H39 -54°; C9-C10-C12-C13 -175°; C10-C12-C14-C15 -94°; C6 on C7 axial; S11 on C10 axial; C12 on C10 equatorial; O22 on C21 equatorial | 0.00 |
| 2 | C1-C2-C3-N4 177°; C9-C10-S11-H39 166°; C9-C10-C12-C13 176°; C10-C12-C14-C15 -103° | 0.97 |
| 3 | C1-C2-C3-N4 177°; C9-C10-S11-H39 176°; C9-C10-C12-C13 56°; C10-C12-C14-C15 -97°; C6 on C7 axial; S11 on C10 axial; C12 on C10 equatorial; O22 on C21 equatorial | 1.11 |
| 4 | C1-C2-C3-N4 63°; C9-C10-S11-H39 167°; C9-C10-C12-C13 171°; C10-C12-C14-C15 73° | 1.25 |
| 5 | C1-C2-C3-N4 179°; C9-C10-S11-H39 -179°; C9-C10-C12-C13 63°; C10-C12-C14-C15 -97° | 1.52 |

### CC[C@H]1NCC[C@H]2NCCC[C@]12C

| conformer | shape | relative energy (kcal/mol) |
| --- | --- | --- |
| 1 | C1-C2-C3-N4 65°; C2 on C3 equatorial; N8 on C7 equatorial; C11 on C12 equatorial; C13 on C12 axial; C6 on C7 equatorial; C13 on C12 axial; C3 on C12 equatorial | 0.00 |
| 2 | C1-C2-C3-N4 138°; C2 on C3 equatorial; N8 on C7 equatorial; C11 on C12 equatorial; C13 on C12 axial; C6 on C7 equatorial; C13 on C12 axial; C3 on C12 equatorial | 1.96 |
| 3 | C1-C2-C3-N4 -55°; C2 on C3 equatorial; N8 on C7 equatorial; C11 on C12 equatorial; C13 on C12 axial; C6 on C7 equatorial; C13 on C12 axial; C3 on C12 equatorial | 2.43 |
| 4 | C1-C2-C3-N4 164°; C2 on C3 equatorial; N8 on C7 equatorial; C11 on C12 equatorial; C13 on C12 axial; C6 on C7 equatorial; C13 on C12 axial; C3 on C12 equatorial | 3.68 |
| 5 | C1-C2-C3-N4 65° | 7.02 |

### CC[C@H]1NCC[C@@H]2NCCC[C@]12C

| conformer | shape | relative energy (kcal/mol) |
| --- | --- | --- |
| 1 | C1-C2-C3-N4 50°; C2 on C3 axial; N8 on C7 equatorial; C11 on C12 axial; C13 on C12 equatorial; C6 on C7 axial; C13 on C12 axial; C3 on C12 equatorial | 0.00 |
| 2 | C1-C2-C3-N4 136°; C2 on C3 axial; N8 on C7 equatorial; C11 on C12 axial; C13 on C12 equatorial; C6 on C7 axial; C13 on C12 axial; C3 on C12 equatorial | 1.97 |
| 3 | C1-C2-C3-N4 67° | 2.43 |
| 4 | C1-C2-C3-N4 -41° | 5.17 |

### CC[C@H]1NCC[C@@H]2NCCC[C@@]12C

| conformer | shape | relative energy (kcal/mol) |
| --- | --- | --- |
| 1 | C1-C2-C3-N4 51°; C2 on C3 axial; N8 on C7 equatorial; C11 on C12 equatorial; C13 on C12 axial; C6 on C7 equatorial; C13 on C12 axial; C3 on C12 equatorial | 0.00 |
| 2 | C1-C2-C3-N4 134°; C2 on C3 axial; N8 on C7 equatorial; C11 on C12 equatorial; C13 on C12 axial; C6 on C7 equatorial; C13 on C12 axial; C3 on C12 equatorial | 1.49 |
| 3 | C1-C2-C3-N4 -66°; C2 on C3 axial; N8 on C7 equatorial; C11 on C12 equatorial; C13 on C12 axial; C6 on C7 equatorial; C13 on C12 axial; C3 on C12 equatorial | 3.88 |
| 4 | C1-C2-C3-N4 63° | 4.39 |
| 5 | C1-C2-C3-N4 66° | 5.06 |